**Conformers, calculated (isolated molecules, atoms numbered as in the SMILES, hydrogens last, machine-learned potential, ±0.1 kcal/mol)**

**C=C(C=O)CO/C=C/[SiH3]**

conformer: shape | relative energy (kcal/mol)
1: C1-C2-C3-O4 180°; C1-C2-C5-O6 0°; C2-C5-O6-C7 -180°; C5-O6-C7-C8 0° | 0.00
2: C1-C2-C3-O4 -180°; C1-C2-C5-O6 5°; C2-C5-O6-C7 81°; C5-O6-C7-C8 -4° | 0.71
3: C1-C2-C3-O4 179°; C1-C2-C5-O6 3°; C2-C5-O6-C7 80°; C5-O6-C7-C8 -173° | 1.77
4: C1-C2-C3-O4 -174°; C1-C2-C5-O6 -103°; C2-C5-O6-C7 -177°; C5-O6-C7-C8 -1° | 1.91
5: C1-C2-C3-O4 -180°; C1-C2-C5-O6 0°; C2-C5-O6-C7 -177°; C5-O6-C7-C8 -177° | 2.06

**C=C(CC#N)CO/C=C/C**

1: C1-C2-C3-C4 3°; C1-C2-C6-O7 129°; C2-C6-O7-C8 178°; C6-O7-C8-C9 1° | 0.00
2: C1-C2-C3-C4 2°; C1-C2-C6-O7 143°; C2-C6-O7-C8 -74°; C6-O7-C8-C9 0° | 0.33
3: C1-C2-C3-C4 -122°; C1-C2-C6-O7 -126°; C2-C6-O7-C8 -178°; C6-O7-C8-C9 0° | 0.39
4: C1-C2-C3-C4 118°; C1-C2-C6-O7 141°; C2-C6-O7-C8 -73°; C6-O7-C8-C9 1° | 1.10
5: C1-C2-C3-C4 -124°; C1-C2-C6-O7 -3°; C2-C6-O7-C8 180°; C6-O7-C8-C9 0° | 1.29

**C=C(CC#N)CO/C=C\C**

1: C1-C2-C3-C4 2°; C1-C2-C6-O7 129°; C2-C6-O7-C8 175°; C6-O7-C8-C9 167° | 0.00
2: C1-C2-C3-C4 1°; C1-C2-C6-O7 128°; C2-C6-O7-C8 178°; C6-O7-C8-C9 -167° | 0.11
3: C1-C2-C3-C4 121°; C1-C2-C6-O7 125°; C2-C6-O7-C8 166°; C6-O7-C8-C9 155° | 0.21
4: C1-C2-C3-C4 123°; C1-C2-C6-O7 128°; C2-C6-O7-C8 177°; C6-O7-C8-C9 -167° | 0.48
5: C1-C2-C3-C4 0°; C1-C2-C6-O7 2°; C2-C6-O7-C8 79°; C6-O7-C8-C9 -173° | 0.64

**C=C(CC#N)CO/C=C/CC#N**

1: C1-C2-C3-C4 -123°; C1-C2-C6-O7 -125°; C2-C6-O7-C8 -177°; C6-O7-C8-C9 0°; C8-C9-C10-C11 3° | 0.00
2: C1-C2-C3-C4 0°; C1-C2-C6-O7 142°; C2-C6-O7-C8 -73°; C6-O7-C8-C9 1°; C8-C9-C10-C11 0° | 0.06
3: C1-C2-C3-C4 121°; C1-C2-C6-O7 125°; C2-C6-O7-C8 -180°; C6-O7-C8-C9 0°; C8-C9-C10-C11 120° | 0.70
4: C1-C2-C3-C4 121°; C1-C2-C6-O7 124°; C2-C6-O7-C8 -69°; C6-O7-C8-C9 168°; C8-C9-C10-C11 4° | 0.76
5: C1-C2-C3-C4 118°; C1-C2-C6-O7 139°; C2-C6-O7-C8 -73°; C6-O7-C8-C9 0°; C8-C9-C10-C11 -2° | 0.92

**C=C(CC#N)CO/C=C\CC#N**

1: C1-C2-C3-C4 -1°; C1-C2-C6-O7 -123°; C2-C6-O7-C8 70°; C6-O7-C8-C9 -167°; C8-C9-C10-C11 62° | 0.00
2: C1-C2-C3-C4 128°; C1-C2-C6-O7 124°; C2-C6-O7-C8 106°; C6-O7-C8-C9 -164°; C8-C9-C10-C11 68° | 0.36
3: C1-C2-C3-C4 105°; C1-C2-C6-O7 -126°; C2-C6-O7-C8 75°; C6-O7-C8-C9 -164°; C8-C9-C10-C11 -122° | 1.44

**C=C(CC#N)CO/C=C\F**

1: C1-C2-C3-C4 0°; C1-C2-C6-O7 128°; C2-C6-O7-C8 -68°; C6-O7-C8-C9 146° | 0.00
2: C1-C2-C3-C4 1°; C1-C2-C6-O7 127°; C2-C6-O7-C8 178°; C6-O7-C8-C9 2° | 0.52
3: C1-C2-C3-C4 119°; C1-C2-C6-O7 125°; C2-C6-O7-C8 -69°; C6-O7-C8-C9 146° | 0.71
4: C1-C2-C3-C4 -125°; C1-C2-C6-O7 -129°; C2-C6-O7-C8 -170°; C6-O7-C8-C9 -13° | 0.88
5: C1-C2-C3-C4 126°; C1-C2-C6-O7 129°; C2-C6-O7-C8 167°; C6-O7-C8-C9 161° | 0.93